Computed electron affinities of radicals (gas phase, 298.15 K, from a machine-learned potential, ±0.5 kcal/mol)

| radical | anion | electron affinity (kcal/mol) |
| --- | --- | --- |
| CN[CH]S(C)(=O)=O | CN[CH-]S(C)(=O)=O | 32.0 |
| [CH2]S(=O)(=O)CNC | [CH2-]S(=O)(=O)CNC | 54.9 |
| [CH2]S(=O)CC=C=O | [CH2-]S(=O)CC=C=O | 46.4 |
| CS(=O)[CH]C=C=O | CS(=O)[CH-]C=C=O | 35.6 |
| [CH2]C(=O)OC(C)N(C)C | [CH2-]C(=O)OC(C)N(C)C | 42.6 |
| COC[N]S(=O)(=O)CO | COC[N-]S(=O)(=O)CO | 82.5 |
| COCNS(=O)(=O)[CH]O | COCNS(=O)(=O)[CH-]O | 36.7 |
| COCNS(=O)(=O)C[O] | COCNS(=O)(=O)C[O-] | 76.4 |
| O=C([CH]CO)OCCO | O=C([CH-]CO)OCCO | 55.7 |
| [O]CCC(=O)OCCO | O=C(CC[O-])OCCO | 69.4 |
| [O]CCOC(=O)CCO | O=C(CCO)OCC[O-] | 66.0 |